# Reaction enthalpies from bond strengths, calculated (gas phase, 298.15 K, bond dissociation enthalpies in kcal/mol, machine-learned potential, ±0.5 kcal/mol)

CSc1ccc(SC)o1 + N → CSc1ccc(N)o1 + CS: ΔH 3.5 kcal/mol
  broken: C-S in CSc1ccc(SC)o1 93.5, N-H in N 107.2
  formed: C-N in CSc1ccc(N)o1 111.1, S-H in CS 86.1